Calculated bond lengths and angles (gas phase, atoms numbered as in the SMILES, hydrogens last):

CCC/C([SiH3])=N\O

| bond | length (Å) |
| --- | --- |
| C1-C2 | 1.521 |
| C2-C3 | 1.531 |
| C3-C4 | 1.504 |
| C4-Si5 | 1.871 |
| C4=N6 | 1.284 |
| N6-O7 | 1.410 |

| angle | value (degrees) |
| --- | --- |
| C1-C2-C3 | 111.7 |
| C2-C3-C4 | 111.6 |
| C3-C4-Si5 | 122.0 |
| C3-C4-N6 | 124.0 |
| Si5-C4-N6 | 114.0 |
| C4-N6-O7 | 111.8 |

CN(C)/C(CC(C)(C)C)=N/O

| bond | length (Å) |
| --- | --- |
| C1-N2 | 1.454 |
| N2-C3 | 1.453 |
| N2-C4 | 1.393 |
| C4-C5 | 1.502 |
| C5-C6 | 1.546 |
| C6-C7 | 1.527 |
| C6-C8 | 1.526 |
| C6-C9 | 1.527 |
| C4=N10 | 1.289 |
| N10-O11 | 1.417 |

| angle | value (degrees) |
| --- | --- |
| C1-N2-C3 | 112.3 |
| C1-N2-C4 | 117.3 |
| C3-N2-C4 | 115.5 |
| N2-C4-C5 | 119.6 |
| N2-C4-N10 | 116.2 |
| C5-C4-N10 | 124.1 |
| C4-C5-C6 | 115.2 |
| C5-C6-C7 | 107.2 |
| C5-C6-C8 | 110.5 |
| C5-C6-C9 | 111.4 |
| C7-C6-C8 | 109.4 |
| C7-C6-C9 | 108.9 |
| C8-C6-C9 | 109.4 |
| C4-N10-O11 | 111.8 |